Calculated reaction thermochemistry (gas phase, 298.15 K, from a machine-learned potential, ±3 kJ/mol)

reaction	heat of reaction (kJ/mol)
CCC(C)(C)C(F)(F)F + C ⇌ CCC(C)(C)C + FC(F)F	39
CCC(C)(C)C(F)(F)F + ClCl ⇌ CC(Cl)C(C)(C)C(F)(F)F + Cl	-119